Calculated geometry and vibrations (gas phase, Å, at the energy minimum):

ClCC[SiH2]c1ccc(Cl)cc1, C8H10Cl2Si

Frequencies (harmonic, cm-1): 19, 44, 59, 101, 129, 180, 228, 295, 310, 322, 396, 403, 495, 528, 550, 636, 644, 668, 714, 722, 755, 820, 839, 852, 860, 941, 961, 971, 990, 1031, 1037, 1110, 1119, 1135, 1144, 1189, 1208, 1284, 1303, 1330, 1333, 1411, 1442, 1499, 1521, 1598, 1627, 2238, 2264, 3025, 3080, 3089, 3146, 3166, 3178, 3209, 3210
Zero-point energy: 409 kJ/mol
Entropy at 298.15 K (vibrations below 60 cm^-1 counted as 60): 458.3 J/(mol K)
Rotational constants (GHz): 1.380, 0.336, 0.296

21
ClCC[SiH2]c1ccc(Cl)cc1 C8H10Cl2Si
Cl 2.7294 1.2769 -1.4135
C 1.9095 -0.2775 -1.7760
C 2.1123 -1.2823 -0.6580
Si 1.4430 -0.7375 1.0157
C -0.2560 -0.0046 0.7873
C -0.4285 1.3621 0.5342
C -1.6866 1.9014 0.2917
C -2.7924 1.0623 0.3018
Cl -4.3622 1.7208 -0.0108
C -2.6628 -0.2962 0.5574
C -1.3966 -0.8169 0.7981
H 0.8583 -0.0365 -1.9118
H 2.3242 -0.6183 -2.7197
H 3.1707 -1.5354 -0.5697
H 1.5892 -2.2016 -0.9402
H 2.3334 0.2488 1.6538
H 1.3390 -1.9365 1.8746
H 0.4311 2.0199 0.5187
H -1.8130 2.9560 0.0960
H -3.5384 -0.9283 0.5671
H -1.3035 -1.8764 1.0032

N[C@H](Cc1ccc(C(F)(F)F)cc1)c1cccs1, C13H12F3NS

Frequencies (harmonic, cm-1): 4, 23, 39, 44, 65, 96, 139, 176, 191, 241, 248, 304, 329, 359, 365, 407, 422, 439, 459, 517, 545, 584, 600, 604, 611, 646, 652, 666, 714, 751, 762, 776, 832, 842, 854, 858, 867, 878, 916, 935, 975, 992, 1017, 1038, 1061, 1082, 1091, 1101, 1120, 1145, 1175, 1203, 1206, 1214, 1237, 1244, 1273, 1317, 1337, 1349, 1358, 1364, 1374, 1417, 1449, 1484, 1493, 1560, 1583, 1629, 1653, 1669, 2974, 3036, 3097, 3174, 3180, 3205, 3207, 3211, 3223, 3251, 3499, 3590
Zero-point energy: 596 kJ/mol
Entropy at 298.15 K (vibrations below 60 cm^-1 counted as 60): 539.7 J/(mol K)
Rotational constants (GHz): 0.765, 0.194, 0.171

30
N[C@H](Cc1ccc(C(F)(F)F)cc1)c1cccs1 C13H12F3NS
N 2.6894 2.3331 1.1967
C 1.7263 1.5237 0.4553
C 0.3560 1.6805 1.1391
C -0.7242 0.8955 0.4547
C -1.4472 1.4518 -0.6003
C -2.4088 0.7121 -1.2758
C -2.6540 -0.6029 -0.8963
C -3.7257 -1.3842 -1.5931
F -4.9353 -1.1558 -1.0580
F -3.5155 -2.7029 -1.5224
F -3.8144 -1.0640 -2.8900
C -1.9455 -1.1729 0.1552
C -0.9849 -0.4247 0.8223
C 2.1789 0.0975 0.4433
C 2.0841 -0.8054 -0.5785
C 2.5024 -2.1126 -0.2045
C 2.9048 -2.1711 1.0985
S 2.7888 -0.6463 1.8721
H 3.6050 2.2718 0.7708
H 2.4143 3.3066 1.1932
H 1.6121 1.8274 -0.5936
H 0.4635 1.3665 2.1778
H 0.0975 2.7423 1.1390
H -1.2576 2.4759 -0.8955
H -2.9624 1.1510 -2.0932
H -2.1368 -2.1961 0.4435
H -0.4225 -0.8725 1.6314
H 1.7116 -0.5422 -1.5577
H 2.5107 -2.9612 -0.8706
H 3.2895 -3.0208 1.6368